# Isomers (calculated, isolated molecules, 298.15 K)

## C5H12N2O2 (±0.4 kcal/mol)

| isomer | enthalpy above the lowest of these (kcal/mol) |
| --- | --- |
| CC[C@](N)(O)NC(C)=O | 0.0 |
| CCCNC(=O)NCO | 7.1 |
| NC[C@H](N)CCC(=O)O | 10.1 |
| CCNC(=O)NCCO | 10.7 |
| CCOC(=O)[C@H](N)CN | 18.7 |
| COCNC(=O)CCN | 24.9 |
| COCCNC(=O)CN | 27.6 |
| CN[C@H](C(=O)O)N(C)C | 28.1 |
| CCN(C(=O)O)N(C)C | 33.7 |
| COCN(C)C(=O)CN | 34.0 |
| N[C@H]1CN(CO)CCO1 | 36.9 |
| CC(C)(CCN)[N+](=O)[O-] | 77.8 |

## C7H12N2O4 (±0.6 kcal/mol)

| isomer | enthalpy above the lowest of these (kcal/mol) |
| --- | --- |
| CC(=O)NC[C@H](OC(C)=O)C(N)=O | 0.0 |
| COC(=O)CC(=O)NCNC(C)=O | 8.2 |
| CC(=O)CNC(=O)[C@H](N)OC(C)=O | 18.3 |
| CC(=O)COC(=O)[C@H](N)NC(C)=O | 22.9 |
| N[C@H](CC(=O)O)C(=O)NC[C@H]1CO1 | 40.0 |
| COC(=O)CNC(=O)[C@H](N)[C@H]1CO1 | 51.5 |

## C8H11NO2S (±0.2 kcal/mol)

| isomer | enthalpy above the lowest of these (kcal/mol) |
| --- | --- |
| C=C[C@H](O/C=C\CC#N)[S@@](C)=O | 0.0 |
| C=C[C@H](O/C=C\CC#N)[S@](C)=O | 0.1 |
| C=C[C@H](O/C=C/CC#N)[S@@](C)=O | 1.0 |
| C=C[C@H](O/C=C/CC#N)[S@](C)=O | 1.8 |

## C11H18 (±0.2 kcal/mol)

| isomer | enthalpy above the lowest of these (kcal/mol) |
| --- | --- |
| C1C[C@H]2C[C@H]3CCC[C@H]3[C@H]2C1 | 0.0 |
| C1C[C@H]2C[C@H]3CCC[C@H]3[C@@H]2C1 | 3.3 |
| C1C[C@H]2C[C@@H]3CCC[C@H]3[C@H]2C1 | 3.8 |
| C1C[C@H]2C[C@@H]3CCC[C@H]3[C@@H]2C1 | 14.4 |

## C6H8FNO (±0.4 kcal/mol)

| isomer | enthalpy above the lowest of these (kcal/mol) |
| --- | --- |
| N#CC[C@H](CF)CC=O | 0.0 |
| CO[C@@H]1[C@@H](C#N)C[C@H]1F | 21.6 |
| CC(=O)NCC#CCF | 23.6 |
| C#CC/C(=N\CF)OC | 45.0 |
| CC#C[C@H](CCF)N=O | 80.1 |

## C16H25N5O3 (±0.3 kcal/mol)

| isomer | enthalpy above the lowest of these (kcal/mol) |
| --- | --- |
| CC(C)[C@H]1NCN[C@H]2[C@H](C(=O)CC(=O)c3[nH]cnc3N)C[C@]21CO | 0.0 |
| CC(C)[C@H]1NCN[C@H]2[C@@H](C(=O)CC(=O)c3[nH]cnc3N)C[C@]21CO | 0.9 |
| CC(C)[C@H]1NCN[C@H]2[C@H](C(=O)CC(=O)c3[nH]cnc3N)C[C@@]21CO | 6.2 |
| CC(C)[C@H]1NCN[C@H]2[C@@H](C(=O)CC(=O)c3[nH]cnc3N)C[C@@]21CO | 9.6 |

## C10H13N3O (±0.6 kcal/mol)

| isomer | enthalpy above the lowest of these (kcal/mol) |
| --- | --- |
| C=C(C)NC(=O)Nc1ccc(N)cc1 | 0.0 |
| O=C(N[C@H]1CCCN1)c1ccccn1 | 0.5 |
| CC(=O)Nc1nccc(C2CCC2)n1 | 9.0 |
| NCCC(=O)/N=C/c1ccc(N)cc1 | 9.7 |
| O=C(Nc1cccnn1)C1CCCC1 | 19.0 |
| O=C(NC1CCCC1)c1cccnn1 | 20.3 |
| COc1ccc([C@](N)(C#N)CN)cc1 | 24.6 |
| O=C(NC1CCCC1)c1ccnnc1 | 26.2 |
| COc1ccc(CC#N)c(N(C)C)n1 | 26.3 |
| CN(C)[C@H]1C(=O)N[C@@H]1c1ccncc1 | 29.9 |
| CC(=O)N[N@]1C[C@H]1c1ccc(N)cc1 | 42.5 |
| CC#Cc1cccc(O)c1NCNN | 64.1 |

## C5H10OS (±0.17 kcal/mol)

| isomer | enthalpy above the lowest of these (kcal/mol) |
| --- | --- |
| COC/C=C\SC | 0.0 |
| COC/C=C/SC | 0.4 |